Geometry (computed, gas phase, Å, at the energy minimum)

44
C14H21N5O3S
N -2.310 1.091 -2.905
H -5.216 2.472 -2.571
H -2.600 3.170 1.436
H 1.406 -2.429 1.935
H 1.454 -1.793 -1.023
H -3.258 2.199 -4.486
C -0.083 -3.210 -0.571
C 3.365 -0.778 1.354
H -1.388 4.985 2.719
S 2.518 0.522 0.352
C 3.912 -2.433 -0.295
H 4.420 -0.511 1.314
H 3.575 -1.841 -1.155
C 0.042 -0.870 0.265
C -0.647 -0.275 -0.951
C 0.868 -2.091 -0.154
H 0.070 3.872 2.894
C -2.709 0.816 -1.645
O -0.075 -0.116 -2.020
H -0.727 -1.188 0.973
C 1.825 -2.616 0.942
H 1.889 -3.700 0.834
N 0.168 1.513 1.016
C -0.830 4.135 2.353
H 4.974 -2.241 -0.146
H 0.473 -4.052 -0.981
N 3.198 -2.127 0.931
N -3.884 1.315 -1.353
H 3.783 -3.489 -0.528
C -1.534 3.092 1.602
C -3.318 1.839 -3.477
O -0.721 4.052 0.930
H 0.970 -0.102 2.033
N -1.944 0.083 -0.747
C 0.851 0.229 0.999
H -1.410 0.814 -3.266
C -4.272 1.961 -2.510
H -0.656 -3.570 0.286
H -2.329 0.011 0.184
C -1.015 1.687 1.629
O -1.651 0.786 2.165
H 0.597 2.320 0.589
H 3.007 -0.657 2.376
H -0.788 -2.874 -1.331

Structure: C[C@@H]1CN(C)CS[C@@H](NC(=O)[C@H]2CO2)[C@H]1C(=O)Nc1ncc[nH]1